# Conformers (calculated, gas phase, atoms numbered as in the SMILES, hydrogens last, from a machine-learned potential, ±0.4 kJ/mol)

## C=CCC(N)(C#N)CC=C

conformer: shape | energy above the lowest (kJ/mol)
1: C1-C2-C3-C4 119°; C2-C3-C4-N5 177°; C3-C4-N5-H16 175°; C3-C4-C8-C9 178°; C4-C8-C9-C10 112° | 0.00
2: C1-C2-C3-C4 105°; C2-C3-C4-N5 56°; C3-C4-N5-H16 172°; C3-C4-C8-C9 177°; C4-C8-C9-C10 112° | 1.33
3: C1-C2-C3-C4 -113°; C2-C3-C4-N5 63°; C3-C4-N5-H16 -171°; C3-C4-C8-C9 -58°; C4-C8-C9-C10 123° | 2.09
4: C1-C2-C3-C4 121°; C2-C3-C4-N5 178°; C3-C4-N5-H16 -176°; C3-C4-C8-C9 -58°; C4-C8-C9-C10 125° | 4.48
5: C1-C2-C3-C4 -124°; C2-C3-C4-N5 -62°; C3-C4-N5-H16 -177°; C3-C4-C8-C9 -177°; C4-C8-C9-C10 -103° | 7.82

## CSCc1cccc(C2CC2)c1

1: C1-S2-C3-C4 60°; S2-C3-C4-C5 -111°; C7-C8-C9-C10 143° | 0.00
2: C1-S2-C3-C4 60°; S2-C3-C4-C5 70°; C7-C8-C9-C10 146° | 0.44
3: C1-S2-C3-C4 -60°; S2-C3-C4-C5 111°; C7-C8-C9-C10 -127° | 4.38
4: C1-S2-C3-C4 -60°; S2-C3-C4-C5 -70°; C7-C8-C9-C10 54° | 4.51
5: C1-S2-C3-C4 -60°; S2-C3-C4-C5 109°; C7-C8-C9-C10 57° | 4.86

## CS(=O)(=O)CS(N)(=O)=O

1: C1-S2-C5-S6 75°; S2-C5-S6-N7 63°; C5-S6-N7-H15 -55°; hydrogen bond N7-H···O3 2.14 Å | 0.00
2: C1-S2-C5-S6 -77°; S2-C5-S6-N7 -68°; C5-S6-N7-H15 81°; hydrogen bond N7-H···O4 2.30 Å | 5.74
3: C1-S2-C5-S6 -93°; S2-C5-S6-N7 42°; C5-S6-N7-H15 138° | 21.03
4: C1-S2-C5-S6 -162°; S2-C5-S6-N7 63°; C5-S6-N7-H15 76°; hydrogen bond N7-H···O4 2.17 Å | 21.73
5: C1-S2-C5-S6 46°; S2-C5-S6-N7 172°; C5-S6-N7-H15 117° | 23.41

## CCC/C=C\c1cccc(C(C)(C)C)c1

1: C1-C2-C3-C4 180°; C2-C3-C4-C5 108°; C4-C5-C6-C7 141°; C9-C10-C11-C12 59° | 0.00
2: C1-C2-C3-C4 -66°; C2-C3-C4-C5 135°; C4-C5-C6-C7 -142°; C9-C10-C11-C12 1° | 1.76
3: C1-C2-C3-C4 180°; C2-C3-C4-C5 133°; C4-C5-C6-C7 -141°; C9-C10-C11-C12 -179° | 2.16
4: C1-C2-C3-C4 -65°; C2-C3-C4-C5 134°; C4-C5-C6-C7 40°; C9-C10-C11-C12 180° | 3.02
5: C1-C2-C3-C4 178°; C2-C3-C4-C5 137°; C4-C5-C6-C7 38°; C9-C10-C11-C12 1° | 3.04